A relaxed molecule: calculated positions (Å); atoms in no particular order

atom x y z
H1 2.756 -1.431 -0.839
O2 0.240 -2.169 0.925
O3 2.136 -2.030 -0.425
C4 -0.226 0.742 0.956
H5 -0.148 1.819 1.113
H6 -1.534 -0.583 -0.120
B7 1.170 -1.392 0.305
C8 -1.360 0.486 -0.023
H9 1.874 0.427 1.230
H10 -0.494 0.293 1.912
Cl11 -2.882 1.133 0.695
H12 0.396 -3.104 0.773
C13 -1.160 1.122 -1.382
H14 -2.034 0.969 -2.010
H15 -0.299 0.680 -1.881
C16 1.115 0.173 0.482
H17 -0.991 2.194 -1.278
H18 1.443 0.674 -0.432

Bonds of each atom but hydrogen, with their lengths:
O2: B7 1.361, H12 0.960
O3: H1 0.956, B7 1.369
C4: H5 1.091, C8 1.520, H10 1.090, C16 1.532
B7: O2 1.361, O3 1.369, C16 1.576
C8: C4 1.520, H6 1.087, Cl11 1.803, C13 1.514
Cl11: C8 1.803
C13: C8 1.514, H14 1.087, H15 1.089, H17 1.090
C16: C4 1.532, B7 1.576, H9 1.095, H18 1.093

SMILES: C[C@H](Cl)CCB(O)O

Atoms in the order of the SMILES: C13, C8, Cl11, C4, C16, B7, O2, O3